**Conformers, computed (isolated molecules, atoms numbered as in the SMILES, hydrogens last, from a machine-learned potential, ±0.4 kJ/mol)**

NCc1ccccc1Cl

| conformer | shape | relative energy (kJ/mol) |
| --- | --- | --- |
| 1 | H10-N1-C2-C3 -55°; N1-C2-C3-C4 105° | 0.00 |
| 2 | H10-N1-C2-C3 -73°; N1-C2-C3-C4 -7° | 2.56 |
| 3 | H10-N1-C2-C3 -59°; N1-C2-C3-C4 1° | 3.73 |
| 4 | H10-N1-C2-C3 180°; N1-C2-C3-C4 99° | 4.47 |
| 5 | H10-N1-C2-C3 -65°; N1-C2-C3-C4 101° | 7.92 |

NC(=O)[SiH2]OCc1ccc(N)cc1

| conformer | shape | relative energy (kJ/mol) |
| --- | --- | --- |
| 1 | H14-N1-C2-O3 -169°; N1-C2-Si4-O5 0°; C2-Si4-O5-C6 -85°; Si4-O5-C6-C7 72°; O5-C6-C7-C8 74° | 0.00 |
| 2 | H14-N1-C2-O3 -7°; N1-C2-Si4-O5 -1°; C2-Si4-O5-C6 -85°; Si4-O5-C6-C7 71°; O5-C6-C7-C8 76° | 0.67 |